Reaction enthalpies from bond strengths, computed (isolated molecules, 298.15 K, bond dissociation enthalpies in kcal/mol, ±0.5 kcal/mol)

CC(CC(C)(C)C)OC(=O)Cc1ccccc1 + Cl -> CC(Cl)OC(=O)Cc1ccccc1 + CC(C)(C)C: ΔH 6.1 kcal/mol
  broken: C-C in CC(CC(C)(C)C)OC(=O)Cc1ccccc1 88.7, Cl-H in Cl 103.0
  formed: C-Cl in CC(Cl)OC(=O)Cc1ccccc1 83.1, C-H in CC(C)(C)C 102.5

NC(=O)c1cc(CO)no1 + OO -> O=C(O)c1cc(CO)no1 + NO: ΔH -19.9 kcal/mol
  broken: C-N in NC(=O)c1cc(CO)no1 103.0, O-O in OO 50.1
  formed: C-O in O=C(O)c1cc(CO)no1 109.4, N-O in NO 63.6

FCCOC=CC(F)F + Cl -> FCCOC=CC(F)(F)Cl + [H][H]: ΔH 14.6 kcal/mol
  broken: C-H in FCCOC=CC(F)F 92.9, Cl-H in Cl 103.0
  formed: C-Cl in FCCOC=CC(F)(F)Cl 77.2, H-H in [H][H] 104.1

CS(=O)(=O)C1C(=O)NC(=O)C1c1ccco1 + CCl -> CS(C)(=O)=O + O=C1NC(=O)C(c2ccco2)C1Cl: ΔH 1.9 kcal/mol
  broken: S-C in CS(=O)(=O)C1C(=O)NC(=O)C1c1ccco1 65.6, C-Cl in CCl 83.6
  formed: S-C in CS(C)(=O)=O 72.3, C-Cl in O=C1NC(=O)C(c2ccco2)C1Cl 75.0

CC(C)C(=O)CC(=O)O + C -> CC(=O)CC(=O)O + CCC: ΔH 4.0 kcal/mol
  broken: C-C in CC(C)C(=O)CC(=O)O 83.7, C-H in C 104.7
  formed: C-C in CC(=O)CC(=O)O 86.0, C-H in CCC 98.4